Computed reaction enthalpies from bond strengths (isolated molecules, 298.15 K, bond dissociation enthalpies in kcal/mol, from a machine-learned potential, ±0.7 kcal/mol):

C(=COc1ccccc1)Oc1ccccc1 + chlorine (ClCl) -> hydrogen chloride (Cl) + Clc1ccccc1OC=COc1ccccc1: ΔH -27.8 kcal/mol
  broken: H-C in C(=COc1ccccc1)Oc1ccccc1 113.5, Cl-Cl in chlorine (ClCl) 57.8
  formed: H-Cl in hydrogen chloride (Cl) 103.0, C-Cl in Clc1ccccc1OC=COc1ccccc1 96.1